## Bond lengths and angles, computed (gas phase, atoms numbered as in the SMILES, hydrogens last)

### CC[C@@H](CF)N=O

{"bond": "C1-C2", "length_angstrom": 1.522}
{"bond": "C2-C3", "length_angstrom": 1.526}
{"bond": "C3-C4", "length_angstrom": 1.508}
{"bond": "C4-F5", "length_angstrom": 1.384}
{"bond": "C3-N6", "length_angstrom": 1.488}
{"bond": "N6=O7", "length_angstrom": 1.206}
{"bond": "C1-H8", "length_angstrom": 1.089}
{"bond": "C1-H9", "length_angstrom": 1.089}
{"bond": "C1-H10", "length_angstrom": 1.088}
{"bond": "C2-H11", "length_angstrom": 1.091}
{"bond": "C2-H12", "length_angstrom": 1.092}
{"bond": "C3-H13", "length_angstrom": 1.092}
{"bond": "C4-H14", "length_angstrom": 1.090}
{"bond": "C4-H15", "length_angstrom": 1.089}

{"angle": "C1-C2-C3", "value_degrees": 112.7}
{"angle": "C2-C3-C4", "value_degrees": 111.0}
{"angle": "C2-C3-N6", "value_degrees": 107.0}
{"angle": "C4-C3-N6", "value_degrees": 106.9}
{"angle": "C3-C4-F5", "value_degrees": 109.8}
{"angle": "C3-N6-O7", "value_degrees": 113.8}

### O=S(=O)(Nc1ccncc1)[C@@H]1CSC[C@@H]2CCCS[C@H]21

{"bond": "O1=S2", "length_angstrom": 1.426}
{"bond": "S2=O3", "length_angstrom": 1.426}
{"bond": "S2-N4", "length_angstrom": 1.642}
{"bond": "N4-C5", "length_angstrom": 1.407}
{"bond": "C5:C6", "length_angstrom": 1.394}
{"bond": "C6:C7", "length_angstrom": 1.386}
{"bond": "C7:N8", "length_angstrom": 1.336}
{"bond": "N8:C9", "length_angstrom": 1.334}
{"bond": "C9:C10", "length_angstrom": 1.390}
{"bond": "S2-C11", "length_angstrom": 1.813}
{"bond": "C11-C12", "length_angstrom": 1.531}
{"bond": "C12-S13", "length_angstrom": 1.795}
{"bond": "S13-C14", "length_angstrom": 1.797}
{"bond": "C14-C15", "length_angstrom": 1.524}
{"bond": "C15-C16", "length_angstrom": 1.532}
{"bond": "C16-C17", "length_angstrom": 1.522}
{"bond": "C17-C18", "length_angstrom": 1.517}
{"bond": "C18-S19", "length_angstrom": 1.804}
{"bond": "S19-C20", "length_angstrom": 1.826}
{"bond": "C10:C5", "length_angstrom": 1.392}
{"bond": "C20-C11", "length_angstrom": 1.536}
{"bond": "C20-C15", "length_angstrom": 1.540}
{"bond": "N4-H21", "length_angstrom": 1.012}
{"bond": "C6-H22", "length_angstrom": 1.082}
{"bond": "C7-H23", "length_angstrom": 1.082}
{"bond": "C9-H24", "length_angstrom": 1.082}
{"bond": "C10-H25", "length_angstrom": 1.078}
{"bond": "C11-H26", "length_angstrom": 1.094}
{"bond": "C12-H27", "length_angstrom": 1.092}
{"bond": "C12-H28", "length_angstrom": 1.086}
{"bond": "C14-H29", "length_angstrom": 1.093}
{"bond": "C14-H30", "length_angstrom": 1.090}
{"bond": "C15-H31", "length_angstrom": 1.094}
{"bond": "C16-H32", "length_angstrom": 1.092}
{"bond": "C16-H33", "length_angstrom": 1.096}
{"bond": "C17-H34", "length_angstrom": 1.092}
{"bond": "C17-H35", "length_angstrom": 1.092}
{"bond": "C18-H36", "length_angstrom": 1.091}
{"bond": "C18-H37", "length_angstrom": 1.089}
{"bond": "C20-H38", "length_angstrom": 1.095}

{"angle": "O1-S2-O3", "value_degrees": 121.2}
{"angle": "O1-S2-N4", "value_degrees": 107.4}
{"angle": "O1-S2-C11", "value_degrees": 106.5}
{"angle": "O3-S2-N4", "value_degrees": 105.3}
{"angle": "O3-S2-C11", "value_degrees": 108.3}
{"angle": "N4-S2-C11", "value_degrees": 107.5}
{"angle": "S2-N4-C5", "value_degrees": 124.7}
{"angle": "N4-C5-C6", "value_degrees": 118.1}
{"angle": "N4-C5-C10", "value_degrees": 123.8}
{"angle": "C6-C5-C10", "value_degrees": 118.1}
{"angle": "C5-C6-C7", "value_degrees": 118.8}
{"angle": "C6-C7-N8", "value_degrees": 124.1}
{"angle": "C7-N8-C9", "value_degrees": 116.1}
{"angle": "N8-C9-C10", "value_degrees": 124.9}

### O=S(=O)(Nc1ccncc1)[C@@H]1CSC[C@H]2CCCS[C@@H]21

{"bond": "O1=S2", "length_angstrom": 1.426}
{"bond": "S2=O3", "length_angstrom": 1.424}
{"bond": "S2-N4", "length_angstrom": 1.639}
{"bond": "N4-C5", "length_angstrom": 1.404}
{"bond": "C5:C6", "length_angstrom": 1.391}
{"bond": "C6:C7", "length_angstrom": 1.389}
{"bond": "C7:N8", "length_angstrom": 1.336}
{"bond": "N8:C9", "length_angstrom": 1.335}
{"bond": "C9:C10", "length_angstrom": 1.386}
{"bond": "S2-C11", "length_angstrom": 1.815}
{"bond": "C11-C12", "length_angstrom": 1.526}
{"bond": "C12-S13", "length_angstrom": 1.803}
{"bond": "S13-C14", "length_angstrom": 1.804}
{"bond": "C14-C15", "length_angstrom": 1.529}
{"bond": "C15-C16", "length_angstrom": 1.532}
{"bond": "C16-C17", "length_angstrom": 1.522}
{"bond": "C17-C18", "length_angstrom": 1.518}
{"bond": "C18-S19", "length_angstrom": 1.804}
{"bond": "S19-C20", "length_angstrom": 1.819}
{"bond": "C10:C5", "length_angstrom": 1.396}
{"bond": "C20-C11", "length_angstrom": 1.538}
{"bond": "C20-C15", "length_angstrom": 1.534}
{"bond": "N4-H21", "length_angstrom": 1.013}
{"bond": "C6-H22", "length_angstrom": 1.076}
{"bond": "C7-H23", "length_angstrom": 1.082}
{"bond": "C9-H24", "length_angstrom": 1.082}
{"bond": "C10-H25", "length_angstrom": 1.082}
{"bond": "C11-H26", "length_angstrom": 1.096}
{"bond": "C12-H27", "length_angstrom": 1.092}
{"bond": "C12-H28", "length_angstrom": 1.086}
{"bond": "C14-H29", "length_angstrom": 1.094}
{"bond": "C14-H30", "length_angstrom": 1.090}
{"bond": "C15-H31", "length_angstrom": 1.090}
{"bond": "C16-H32", "length_angstrom": 1.092}
{"bond": "C16-H33", "length_angstrom": 1.096}
{"bond": "C17-H34", "length_angstrom": 1.092}
{"bond": "C17-H35", "length_angstrom": 1.092}
{"bond": "C18-H36", "length_angstrom": 1.089}
{"bond": "C18-H37", "length_angstrom": 1.092}
{"bond": "C20-H38", "length_angstrom": 1.098}

{"angle": "O1-S2-O3", "value_degrees": 121.2}
{"angle": "O1-S2-N4", "value_degrees": 104.7}
{"angle": "O1-S2-C11", "value_degrees": 104.4}
{"angle": "O3-S2-N4", "value_degrees": 108.1}
{"angle": "O3-S2-C11", "value_degrees": 107.8}
{"angle": "N4-S2-C11", "value_degrees": 110.3}
{"angle": "S2-N4-C5", "value_degrees": 129.5}
{"angle": "N4-C5-C6", "value_degrees": 124.6}
{"angle": "N4-C5-C10", "value_degrees": 117.3}
{"angle": "C6-C5-C10", "value_degrees": 118.1}
{"angle": "C5-C6-C7", "value_degrees": 117.8}
{"angle": "C6-C7-N8", "value_degrees": 125.1}
{"angle": "C7-N8-C9", "value_degrees": 116.0}
{"angle": "N8-C9-C10", "value_degrees": 124.0}

### CC(C)[C@@H](Cl)CCC1CC1

{"bond": "C1-C2", "length_angstrom": 1.523}
{"bond": "C2-C3", "length_angstrom": 1.523}
{"bond": "C2-C4", "length_angstrom": 1.527}
{"bond": "C4-Cl5", "length_angstrom": 1.809}
{"bond": "C4-C6", "length_angstrom": 1.518}
{"bond": "C6-C7", "length_angstrom": 1.526}
{"bond": "C7-C8", "length_angstrom": 1.506}
{"bond": "C8-C9", "length_angstrom": 1.501}
{"bond": "C9-C10", "length_angstrom": 1.504}
{"bond": "C10-C8", "length_angstrom": 1.505}
{"bond": "C1-H11", "length_angstrom": 1.090}
{"bond": "C1-H12", "length_angstrom": 1.090}
{"bond": "C1-H13", "length_angstrom": 1.089}
{"bond": "C2-H14", "length_angstrom": 1.096}
{"bond": "C3-H15", "length_angstrom": 1.089}
{"bond": "C3-H16", "length_angstrom": 1.090}
{"bond": "C3-H17", "length_angstrom": 1.090}
{"bond": "C4-H18", "length_angstrom": 1.088}
{"bond": "C6-H19", "length_angstrom": 1.095}
{"bond": "C6-H20", "length_angstrom": 1.090}
{"bond": "C7-H21", "length_angstrom": 1.092}
{"bond": "C7-H22", "length_angstrom": 1.092}
{"bond": "C8-H23", "length_angstrom": 1.084}
{"bond": "C9-H24", "length_angstrom": 1.079}
{"bond": "C9-H25", "length_angstrom": 1.080}
{"bond": "C10-H26", "length_angstrom": 1.081}
{"bond": "C10-H27", "length_angstrom": 1.080}

{"angle": "C1-C2-C3", "value_degrees": 110.8}
{"angle": "C1-C2-C4", "value_degrees": 113.6}
{"angle": "C3-C2-C4", "value_degrees": 111.6}
{"angle": "C2-C4-Cl5", "value_degrees": 110.6}
{"angle": "C2-C4-C6", "value_degrees": 114.1}
{"angle": "Cl5-C4-C6", "value_degrees": 109.1}
{"angle": "C4-C6-C7", "value_degrees": 114.8}
{"angle": "C6-C7-C8", "value_degrees": 113.6}
{"angle": "C7-C8-C9", "value_degrees": 119.2}
{"angle": "C7-C8-C10", "value_degrees": 119.9}
{"angle": "C9-C8-C10", "value_degrees": 60.0}
{"angle": "C8-C9-C10", "value_degrees": 60.1}
{"angle": "C9-C10-C8", "value_degrees": 59.8}

### CC(=O)Oc1c[nH]c(Br)n1

{"bond": "C1-C2", "length_angstrom": 1.497}
{"bond": "C2=O3", "length_angstrom": 1.200}
{"bond": "C2-O4", "length_angstrom": 1.356}
{"bond": "O4-C5", "length_angstrom": 1.367}
{"bond": "C5:C6", "length_angstrom": 1.368}
{"bond": "C6:N7", "length_angstrom": 1.384}
{"bond": "N7:C8", "length_angstrom": 1.350}
{"bond": "C8-Br9", "length_angstrom": 1.858}
{"bond": "C8:N10", "length_angstrom": 1.304}
{"bond": "N10:C5", "length_angstrom": 1.365}
{"bond": "C1-H11", "length_angstrom": 1.087}
{"bond": "C1-H12", "length_angstrom": 1.084}
{"bond": "C1-H13", "length_angstrom": 1.089}
{"bond": "C6-H14", "length_angstrom": 1.070}
{"bond": "N7-H15", "length_angstrom": 1.003}

{"angle": "C1-C2-O3", "value_degrees": 126.2}
{"angle": "C1-C2-O4", "value_degrees": 109.9}
{"angle": "O3-C2-O4", "value_degrees": 124.0}
{"angle": "C2-O4-C5", "value_degrees": 119.8}
{"angle": "O4-C5-C6", "value_degrees": 132.1}
{"angle": "O4-C5-N10", "value_degrees": 115.6}
{"angle": "C6-C5-N10", "value_degrees": 112.3}
{"angle": "C5-C6-N7", "value_degrees": 103.6}
{"angle": "C6-N7-C8", "value_degrees": 107.2}
{"angle": "N7-C8-Br9", "value_degrees": 121.4}
{"angle": "N7-C8-N10", "value_degrees": 112.9}
{"angle": "Br9-C8-N10", "value_degrees": 125.7}
{"angle": "C8-N10-C5", "value_degrees": 104.0}

### C#Cc1ccncc1C=O

{"bond": "C1#C2", "length_angstrom": 1.206}
{"bond": "C2-C3", "length_angstrom": 1.431}
{"bond": "C3:C4", "length_angstrom": 1.396}
{"bond": "C4:C5", "length_angstrom": 1.386}
{"bond": "C5:N6", "length_angstrom": 1.339}
{"bond": "N6:C7", "length_angstrom": 1.330}
{"bond": "C7:C8", "length_angstrom": 1.396}
{"bond": "C8-C9", "length_angstrom": 1.481}
{"bond": "C9=O10", "length_angstrom": 1.210}
{"bond": "C8:C3", "length_angstrom": 1.400}
{"bond": "C1-H11", "length_angstrom": 1.062}
{"bond": "C4-H12", "length_angstrom": 1.080}
{"bond": "C5-H13", "length_angstrom": 1.082}
{"bond": "C7-H14", "length_angstrom": 1.082}
{"bond": "C9-H15", "length_angstrom": 1.101}

{"angle": "C1-C2-C3", "value_degrees": 178.5}
{"angle": "C2-C3-C4", "value_degrees": 120.1}
{"angle": "C2-C3-C8", "value_degrees": 122.2}
{"angle": "C4-C3-C8", "value_degrees": 117.8}
{"angle": "C3-C4-C5", "value_degrees": 118.8}
{"angle": "C4-C5-N6", "value_degrees": 124.1}
{"angle": "C5-N6-C7", "value_degrees": 116.7}
{"angle": "N6-C7-C8", "value_degrees": 124.1}
{"angle": "C7-C8-C9", "value_degrees": 119.8}
{"angle": "C7-C8-C3", "value_degrees": 118.4}
{"angle": "C9-C8-C3", "value_degrees": 121.8}
{"angle": "C8-C9-O10", "value_degrees": 123.2}